Computed conformers (isolated molecules, atoms numbered as in the SMILES, hydrogens last, machine-learned potential, ±0.1 kcal/mol):

CN1COCC[C@@H]1NC(=O)[C@H]1CSC[C@@H]1[Si](C)(C)C:

conformer,shape,ΔE (kcal/mol)
1,C6-C7-N8-C9 173°; C7-N8-C9-O10 168°; N8-C9-C11-C12 111°; C14-C15-Si16-C17 172°; C1 on N2 axial; N8 on C7 equatorial,0.00
2,C6-C7-N8-C9 84°; C7-N8-C9-O10 6°; N8-C9-C11-C12 -25°; C14-C15-Si16-C17 -179°; C1 on N2 equatorial; N8 on C7 equatorial,0.04
3,C6-C7-N8-C9 75°; C7-N8-C9-O10 -12°; N8-C9-C11-C12 119°; C14-C15-Si16-C17 -66°; C1 on N2 axial; N8 on C7 equatorial,0.15
4,C6-C7-N8-C9 137°; C7-N8-C9-O10 -5°; N8-C9-C11-C12 157°; C14-C15-Si16-C17 36°; C1 on N2 equatorial; N8 on C7 equatorial,0.87

CN1COCC[C@@H]1NC(=O)[C@H]1CSC[C@H]1[Si](C)(C)C:

conformer,shape,ΔE (kcal/mol)
1,C6-C7-N8-C9 139°; C7-N8-C9-O10 -1°; N8-C9-C11-C12 -40°; C14-C15-Si16-C17 55°; C1 on N2 equatorial; N8 on C7 axial,0.00
2,C6-C7-N8-C9 67°; C7-N8-C9-O10 -5°; N8-C9-C11-C12 50°; C14-C15-Si16-C17 21°; C1 on N2 axial; N8 on C7 axial,3.42
3,C6-C7-N8-C9 137°; C7-N8-C9-O10 0°; N8-C9-C11-C12 54°; C14-C15-Si16-C17 21°; C1 on N2 equatorial; N8 on C7 axial,3.97
4,C6-C7-N8-C9 73°; C7-N8-C9-O10 -12°; N8-C9-C11-C12 153°; C14-C15-Si16-C17 -162°; C1 on N2 axial; N8 on C7 axial,4.16
5,C6-C7-N8-C9 75°; C7-N8-C9-O10 -11°; N8-C9-C11-C12 157°; C14-C15-Si16-C17 -47°; C1 on N2 axial; N8 on C7 axial,4.20

CCOc1c(N)n[nH]c1CSc1cc(C(=O)O)ncn1:

conformer,shape,ΔE (kcal/mol)
1,C1-C2-O3-C4 -175°; C2-O3-C4-C5 77°; C4-C5-N6-H26 166°; N8-C9-C10-S11 51°; C9-C10-S11-C12 69°; hydrogen bond O17-H···N18 2.00 Å,0.00
2,C1-C2-O3-C4 174°; C2-O3-C4-C5 -76°; C4-C5-N6-H26 -41°; N8-C9-C10-S11 -55°; C9-C10-S11-C12 -70°; hydrogen bond O17-H···N18 2.00 Å,0.02
3,C1-C2-O3-C4 -175°; C2-O3-C4-C5 76°; C4-C5-N6-H26 167°; N8-C9-C10-S11 66°; C9-C10-S11-C12 -177°; hydrogen bond O17-H···N18 1.99 Å,0.38
4,C1-C2-O3-C4 176°; C2-O3-C4-C5 -80°; C4-C5-N6-H26 -166°; N8-C9-C10-S11 80°; C9-C10-S11-C12 -82°; hydrogen bond N8-H···N20 2.26 Å,0.57
5,C1-C2-O3-C4 175°; C2-O3-C4-C5 -78°; C4-C5-N6-H26 -42°; N8-C9-C10-S11 78°; C9-C10-S11-C12 -82°; hydrogen bond N8-H···N20 2.25 Å,1.72

C[Si](C)(C)[C@@H](O)/C=C/Br:

conformer,shape,ΔE (kcal/mol)
1,C1-Si2-C5-O6 57°; Si2-C5-O6-H20 178°; Si2-C5-C7-C8 112°,0.00
2,C1-Si2-C5-O6 -61°; Si2-C5-O6-H20 -58°; Si2-C5-C7-C8 -112°,0.77
3,C1-Si2-C5-O6 51°; Si2-C5-O6-H20 -50°; Si2-C5-C7-C8 103°,1.71
4,C1-Si2-C5-O6 176°; Si2-C5-O6-H20 74°; Si2-C5-C7-C8 -2°,3.31
5,C1-Si2-C5-O6 -67°; Si2-C5-O6-H20 -65°; Si2-C5-C7-C8 19°,4.23